# Computed proton affinities (isolated molecules, 298.15 K, ±0.02 eV)

## N#CCC(=O)CC(N)=O

{"ion_formed": "N#CCC(=O)CC(N)=[OH+]", "atom": "O", "proton_affinity_ev": 8.987}
{"ion_formed": "[NH+]#CCC(=O)CC(N)=O", "atom": "N", "proton_affinity_ev": 8.358}

## CP(C)C=C[N+](=O)[O-]

{"ion_formed": "C[PH+](C)C=C[N+](=O)[O-]", "atom": "P", "proton_affinity_ev": 9.478}

## CCCC(O)CC1CC1

{"ion_formed": "CCCC([OH2+])CC1CC1", "atom": "O", "proton_affinity_ev": 8.657}

## C=CCNC=CCF

{"ion_formed": "C=CC[NH2+]C=CCF", "atom": "N", "proton_affinity_ev": 9.474}

## FC(F)(F)c1cnno1

{"ion_formed": "FC(F)(F)c1c[nH+]no1", "atom": "N", "proton_affinity_ev": 7.825}
{"ion_formed": "FC(F)(F)c1cn[nH+]o1", "atom": "N", "proton_affinity_ev": 7.520}

## COC(=O)OCC1CC1

{"ion_formed": "COC(=[OH+])OCC1CC1", "atom": "O", "proton_affinity_ev": 8.788}
{"ion_formed": "COC(=O)[OH+]CC1CC1", "atom": "O", "proton_affinity_ev": 7.953}
{"ion_formed": "C[OH+]C(=O)OCC1CC1", "atom": "O", "proton_affinity_ev": 7.806}